Calculated bond lengths and angles (gas phase, atoms numbered as in the SMILES, hydrogens last)

CC(C)[C@]12CCCN[C@@H](CO)C[C@H]1CSO2

bond: length (Å)
- C1-C2: 1.525
- C2-C3: 1.528
- C2-C4: 1.549
- C4-C5: 1.527
- C5-C6: 1.523
- C6-C7: 1.526
- C7-N8: 1.462
- N8-C9: 1.456
- C9-C10: 1.516
- C10-O11: 1.424
- C9-C12: 1.528
- C12-C13: 1.536
- C13-C14: 1.534
- C14-S15: 1.814
- S15-O16: 1.679
- C13-C4: 1.547
- O16-C4: 1.452

angle: value (degrees)
- C1-C2-C3: 110.6
- C1-C2-C4: 111.9
- C3-C2-C4: 115.2
- C2-C4-C5: 114.8
- C2-C4-C13: 112.1
- C2-C4-O16: 107.7
- C5-C4-C13: 115.7
- C5-C4-O16: 101.9
- C13-C4-O16: 103.0
- C4-C5-C6: 118.9
- C5-C6-C7: 114.7
- C6-C7-N8: 112.1
- C7-N8-C9: 115.8
- N8-C9-C10: 107.5

CC(C)[C@]12CCCN[C@@H](CO)C[C@@H]1CSO2

bond: length (Å)
- C1-C2: 1.528
- C2-C3: 1.529
- C2-C4: 1.545
- C4-C5: 1.540
- C5-C6: 1.534
- C6-C7: 1.533
- C7-N8: 1.460
- N8-C9: 1.465
- C9-C10: 1.527
- C10-O11: 1.412
- C9-C12: 1.533
- C12-C13: 1.527
- C13-C14: 1.530
- C14-S15: 1.790
- S15-O16: 1.669
- C13-C4: 1.553
- O16-C4: 1.460

angle: value (degrees)
- C1-C2-C3: 108.5
- C1-C2-C4: 113.1
- C3-C2-C4: 111.4
- C2-C4-C5: 112.7
- C2-C4-C13: 115.1
- C2-C4-O16: 104.7
- C5-C4-C13: 111.9
- C5-C4-O16: 104.9
- C13-C4-O16: 106.5
- C4-C5-C6: 118.5
- C5-C6-C7: 116.9
- C6-C7-N8: 117.7
- C7-N8-C9: 115.8
- N8-C9-C10: 108.3

CC(C)[C@]12CCCN[C@H]1CC[C@H]2CSc1ccc2cnnnc2c1

bond: length (Å)
- C1-C2: 1.531
- C2-C3: 1.529
- C2-C4: 1.554
- C4-C5: 1.545
- C5-C6: 1.530
- C6-C7: 1.517
- C7-N8: 1.457
- N8-C9: 1.459
- C9-C10: 1.552
- C10-C11: 1.536
- C11-C12: 1.533
- C12-C13: 1.523
- C13-S14: 1.807
- S14-C15: 1.751
- C15:C16: 1.426
- C16:C17: 1.367
- C17:C18: 1.414
- C18:C19: 1.406
- C19:N20: 1.312
- N20:N21: 1.367
- N21:N22: 1.288
- N22:C23: 1.371
- C23:C24: 1.409
- C9-C4: 1.546
- C24:C15: 1.377
- C12-C4: 1.553
- C23:C18: 1.398

angle: value (degrees)
- C1-C2-C3: 107.7
- C1-C2-C4: 114.0
- C3-C2-C4: 115.9
- C2-C4-C5: 112.3
- C2-C4-C9: 114.3
- C2-C4-C12: 109.7
- C5-C4-C9: 109.9
- C5-C4-C12: 109.0
- C9-C4-C12: 101.0
- C4-C5-C6: 115.6
- C5-C6-C7: 110.8
- C6-C7-N8: 108.7
- C7-N8-C9: 113.4
- N8-C9-C10: 116.5

CC(C)[C@]12CCCN[C@H]1CC[C@@H]2CSc1ccc2cnnnc2c1

bond: length (Å)
- C1-C2: 1.531
- C2-C3: 1.533
- C2-C4: 1.561
- C4-C5: 1.534
- C5-C6: 1.527
- C6-C7: 1.516
- C7-N8: 1.456
- N8-C9: 1.462
- C9-C10: 1.525
- C10-C11: 1.542
- C11-C12: 1.543
- C12-C13: 1.521
- C13-S14: 1.810
- S14-C15: 1.750
- C15:C16: 1.426
- C16:C17: 1.367
- C17:C18: 1.414
- C18:C19: 1.405
- C19:N20: 1.312
- N20:N21: 1.367
- N21:N22: 1.288
- N22:C23: 1.371
- C23:C24: 1.409
- C9-C4: 1.548
- C24:C15: 1.377
- C12-C4: 1.555
- C23:C18: 1.399

angle: value (degrees)
- C1-C2-C3: 107.0
- C1-C2-C4: 114.3
- C3-C2-C4: 113.6
- C2-C4-C5: 110.8
- C2-C4-C9: 110.4
- C2-C4-C12: 111.1
- C5-C4-C9: 111.0
- C5-C4-C12: 113.8
- C9-C4-C12: 99.3
- C4-C5-C6: 114.3
- C5-C6-C7: 110.4
- C6-C7-N8: 108.2
- C7-N8-C9: 111.9
- N8-C9-C10: 108.7

CC(C)[C@]12CCCS[C@H]1CC[C@H](C[N+](=O)[O-])CC2

bond: length (Å)
- C1-C2: 1.529
- C2-C3: 1.529
- C2-C4: 1.558
- C4-C5: 1.543
- C5-C6: 1.524
- C6-C7: 1.520
- C7-S8: 1.805
- S8-C9: 1.824
- C9-C10: 1.540
- C10-C11: 1.527
- C11-C12: 1.526
- C12-C13: 1.523
- C13-N14: 1.493
- N14=O15: 1.222
- N14-O16: 1.222
- C12-C17: 1.528
- C17-C18: 1.534
- C9-C4: 1.551
- C18-C4: 1.548

angle: value (degrees)
- C1-C2-C3: 108.2
- C1-C2-C4: 113.8
- C3-C2-C4: 114.0
- C2-C4-C5: 110.2
- C2-C4-C9: 109.9
- C2-C4-C18: 110.9
- C5-C4-C9: 109.4
- C5-C4-C18: 106.0
- C9-C4-C18: 110.4
- C4-C5-C6: 116.0
- C5-C6-C7: 111.1
- C6-C7-S8: 111.5
- C7-S8-C9: 99.3
- S8-C9-C10: 111.5